Calculated isomers of C10H15F3 (isolated molecules, 298.15 K, machine-learned potential, ±0.2 kcal/mol):

| isomer | relative enthalpy (kcal/mol) |
| --- | --- |
| C=CC[C@@H]1CC[C@@H](C(F)(F)F)CC1 | 0.0 |
| C=CC[C@@H]1CC[C@H](C(F)(F)F)CC1 | 2.3 |